Relaxed molecules, calculated positions (Å). Atoms in no particular order

atom x y z
C1 -0.395 -1.305 -1.648
H2 1.179 -2.662 0.589
C3 -1.832 -2.898 0.228
O4 1.266 0.315 -1.363
H5 -0.630 3.562 1.524
O6 -0.574 0.936 -2.504
H7 -2.068 -3.092 1.273
H8 0.056 2.660 2.898
O9 -1.514 -0.180 0.598
H10 0.388 -2.026 -1.879
H11 -0.146 2.647 -0.665
H12 -1.072 1.863 1.779
H13 1.352 -0.922 0.951
H14 -1.284 -1.508 -2.241
C15 0.873 2.102 1.022
C16 0.064 0.096 -1.926
H17 2.628 1.701 -0.859
H18 0.436 -1.966 2.048
C19 1.615 1.714 -1.240
H20 -1.304 -3.755 -0.188
O21 1.824 1.486 1.465
H22 1.549 2.182 -2.216
N23 0.763 2.384 -0.324
P24 -0.833 -1.406 0.129
C25 0.686 -1.782 1.004
H26 -2.760 -2.739 -0.319
C27 -0.267 2.594 1.865

Bonds of each atom but hydrogen, with their lengths:
C1: H10 1.089, H14 1.088, C16 1.500, P24 1.833
C3: H7 1.089, H20 1.089, P24 1.798, H26 1.089
O4: C16 1.345, C19 1.447
O6: C16 1.203
O9: P24 1.479
C15: O21 1.217, N23 1.380, C27 1.501
C16: C1 1.500, O4 1.345, O6 1.203
C19: O4 1.447, H17 1.082, H22 1.084, N23 1.419
O21: C15 1.217
N23: H11 1.006, C15 1.380, C19 1.419
P24: C1 1.833, C3 1.798, O9 1.479, C25 1.793
C25: H2 1.091, H13 1.089, H18 1.089, P24 1.793
C27: H5 1.089, H8 1.084, H12 1.091, C15 1.501

Double bonds: O6=C16, O9=P24, C15=O21

SMILES: CC(=O)NCOC(=O)CP(C)(C)=O

Atoms in the order of the SMILES: C27, C15, O21, N23, C19, O4, C16, O6, C1, P24, C25, C3, O9


atom x y z
C1 0.117 -1.306 0.064
H2 -0.405 -3.166 1.182
H3 -1.115 1.771 -3.272
C4 0.535 1.295 0.036
C5 -0.228 -2.109 1.095
H6 0.291 -1.568 -0.962
H7 0.260 2.093 0.723
C8 -0.113 1.490 -1.260
O9 -0.372 -1.398 2.223
C10 -0.644 1.633 -2.331
C11 0.173 -0.017 0.663
N12 -0.118 -0.061 1.937
H13 1.618 1.342 -0.098

Bonds of each atom but hydrogen, with their lengths:
C1: C5 1.352, H6 1.073, C11 1.422
C4: H7 1.088, C8 1.462, C11 1.499, H13 1.092
C5: C1 1.352, H2 1.075, O9 1.341
C8: C4 1.462, C10 1.204
O9: C5 1.341, N12 1.391
C10: H3 1.061, C8 1.204
C11: C1 1.422, C4 1.499, N12 1.308
N12: O9 1.391, C11 1.308

Triple bond: C8#C10
Aromatic bonds: C1:C5, C1:C11, C5:O9, O9:N12, C11:N12

SMILES: C#CCc1ccon1

Atoms in the order of the SMILES: C10, C8, C4, C11, C1, C5, O9, N12